Computed vibrations (isolated molecules, harmonic):

**O=C(O/C=C/CO)c1cccc2ncnnc12, C11H9N3O3**

Frequencies (harmonic, cm-1): 23, 36, 54, 59, 106, 129, 154, 179, 195, 267, 280, 324, 350, 364, 404, 435, 468, 480, 525, 535, 551, 604, 668, 681, 763, 790, 814, 840, 848, 865, 923, 943, 949, 971, 971, 1006, 1010, 1032, 1060, 1081, 1123, 1135, 1149, 1185, 1217, 1230, 1279, 1293, 1306, 1320, 1335, 1375, 1411, 1429, 1444, 1472, 1515, 1516, 1558, 1621, 1651, 1726, 1790, 3022, 3100, 3189, 3197, 3208, 3210, 3217, 3224, 3835
Zero-point energy: 503 kJ/mol
Entropy at 298.15 K (vibrations below 60 cm^-1 counted as 60): 511.4 J/(mol K)
Rotational constants (GHz): 0.869, 0.254, 0.205

**O=C(O/C=C\CO)c1cccc2ncnnc12, C11H9N3O3**

Frequencies (harmonic, cm-1): 22, 44, 70, 86, 113, 127, 167, 179, 210, 268, 314, 345, 365, 403, 461, 469, 514, 536, 549, 584, 586, 662, 674, 690, 755, 769, 793, 822, 849, 867, 921, 942, 944, 958, 973, 986, 1013, 1018, 1066, 1071, 1086, 1105, 1150, 1183, 1224, 1232, 1265, 1279, 1311, 1329, 1380, 1405, 1408, 1444, 1452, 1470, 1509, 1515, 1557, 1616, 1649, 1712, 1781, 3016, 3113, 3200, 3202, 3212, 3213, 3220, 3252, 3719
Zero-point energy: 505 kJ/mol
Entropy at 298.15 K (vibrations below 60 cm^-1 counted as 60): 497.8 J/(mol K)
Rotational constants (GHz): 0.745, 0.393, 0.264

**NCNC(=O)OCC1CC1, C6H12N2O2**

Frequencies (harmonic, cm-1): 42, 50, 85, 93, 106, 213, 243, 311, 354, 369, 387, 421, 503, 596, 694, 783, 792, 814, 849, 860, 876, 931, 954, 989, 1014, 1042, 1055, 1085, 1132, 1138, 1148, 1206, 1221, 1228, 1244, 1295, 1322, 1384, 1405, 1420, 1442, 1478, 1490, 1497, 1521, 1544, 1668, 1775, 3075, 3089, 3131, 3143, 3147, 3153, 3172, 3235, 3250, 3513, 3602, 3662
Zero-point energy: 498 kJ/mol
Entropy at 298.15 K (vibrations below 60 cm^-1 counted as 60): 432.6 J/(mol K)
Rotational constants (GHz): 2.855, 0.683, 0.612

**C=CC[C@@H](O)N(C)C, C6H13NO**

Frequencies (harmonic, cm-1): 77, 83, 95, 194, 221, 240, 270, 321, 335, 352, 434, 448, 510, 621, 660, 869, 879, 946, 955, 1000, 1029, 1063, 1072, 1090, 1118, 1138, 1190, 1234, 1258, 1275, 1303, 1326, 1351, 1375, 1442, 1445, 1456, 1482, 1488, 1493, 1507, 1513, 1528, 1691, 2995, 3001, 3004, 3052, 3081, 3093, 3109, 3121, 3135, 3140, 3148, 3236, 3802
Zero-point energy: 492 kJ/mol
Entropy at 298.15 K (vibrations below 60 cm^-1 counted as 60): 400.5 J/(mol K)
Rotational constants (GHz): 4.380, 1.098, 1.047